Geometry, calculated (isolated molecules, Å, at the energy minimum)

C#CCC(=O)/C(=C\C=C)OC(C)=O, C10H10O3:

23
C#CCC(=O)/C(=C\C=C)OC(C)=O C10H10O3
C -0.35 -1.51 -2.82
C -2.02 2.36 2.66
O 0.99 -0.52 0.29
H 2.03 0.43 -1.86
H -0.48 0.29 2.21
H -1.95 1.68 3.50
C -0.51 0.98 1.37
C 1.01 0.69 -2.15
H -1.42 2.84 0.70
C 0.29 -0.53 -2.53
H -2.65 3.23 2.78
H 0.92 -3.78 0.55
C -1.35 2.15 1.52
C 0.33 1.40 -0.98
O -0.06 2.54 -1.10
O -0.78 -1.86 0.74
C 0.37 -1.73 0.47
H -0.91 -2.37 -3.07
H 1.04 1.39 -2.97
C 0.21 0.64 0.29
H 1.67 -2.84 -0.77
H 2.26 -2.64 0.88
C 1.37 -2.83 0.28

Rotational constants (GHz): 1.041, 0.652, 0.466

C#CCC(=O)/C(=C/C=C)c1ccc(C#N)cc1, C15H11NO:

28
C#CCC(=O)/C(=C/C=C)c1ccc(C#N)cc1 C15H11NO
H -2.25 3.49 0.33
C -0.27 -2.16 -0.29
C 0.38 -4.21 2.75
H -0.44 -4.25 0.21
C -1.67 1.50 0.73
H -1.77 0.65 1.39
C 2.04 3.52 -1.70
C 0.73 0.24 -2.00
H -0.79 2.22 -1.09
H 1.34 1.19 -3.79
C -2.34 2.63 0.98
O 1.28 -0.77 -2.36
N 0.46 -5.12 3.46
H 2.55 4.32 -1.22
C 0.28 -3.08 1.87
H -0.60 -2.30 -1.31
H -3.00 2.71 1.83
H 0.80 0.26 1.82
C -0.04 0.29 -0.73
C 0.52 -0.73 1.47
C 0.80 1.49 -2.89
C 1.48 2.61 -2.25
C -0.80 1.37 -0.42
C -0.17 -3.26 0.56
H 0.98 -1.69 3.34
C 0.63 -1.81 2.33
H -0.21 1.78 -3.19
C 0.07 -0.89 0.16

Rotational constants (GHz): 0.836, 0.258, 0.222

C#CCC(=O)/C(=C/C=C)c1ccc(N)cc1, C14H13NO:

29
C#CCC(=O)/C(=C/C=C)c1ccc(N)cc1 C14H13NO
C 1.17 -1.13 1.95
H 2.50 3.60 2.21
N -3.21 -0.11 -2.86
C 1.65 -2.56 -0.00
C 0.01 0.41 -1.14
H 0.23 2.67 0.37
C 1.03 2.58 1.10
C 1.32 1.27 1.63
H 1.24 -3.25 1.94
C 2.27 -2.61 -1.03
O 1.73 -1.10 3.03
H 1.46 4.65 1.10
C -0.94 0.34 -2.14
H -1.85 -0.69 1.45
C -2.54 -0.48 -0.55
H -3.55 -0.81 -0.32
H 1.02 0.74 -1.38
H -0.68 0.64 -3.15
C -2.23 -0.10 -1.86
C -1.58 -0.41 0.44
H 2.08 1.20 2.40
C 1.70 3.67 1.49
H 2.82 -2.68 -1.94
H -2.86 -0.18 -3.79
C -0.29 0.04 0.17
C 0.91 -2.47 1.26
H -3.97 -0.76 -2.70
C 0.73 0.11 1.25
H -0.15 -2.59 1.06

Rotational constants (GHz): 0.629, 0.413, 0.308

C#CCC(=O)/C(=C\C=C)c1ccc([N+](=O)[O-])cc1, C14H11NO3:

29
C#CCC(=O)/C(=C\C=C)c1ccc([N+](=O)[O-])cc1 C14H11NO3
C 1.54 2.15 -0.48
H 1.77 1.84 3.23
O 2.47 0.69 -2.11
H -2.71 -0.73 2.27
O -4.91 0.12 1.93
C -0.49 -0.08 -0.23
O -5.22 1.27 0.11
C 3.19 -3.25 -0.68
C 1.70 1.93 2.17
C 2.79 -1.99 -0.84
H 2.51 -4.01 -0.31
N -4.53 0.60 0.87
H 4.20 -3.56 -0.91
H -0.98 1.03 -2.01
H 0.57 2.58 -0.75
C 0.90 -0.34 -0.65
C 1.43 -1.58 -0.52
H 0.79 -2.36 -0.12
H 3.47 -1.24 -1.23
H 2.32 2.81 -0.87
H -3.34 1.44 -1.35
C 1.70 0.80 -1.18
C 1.62 2.04 0.97
C -3.13 0.37 0.49
C -2.31 -0.36 1.34
H -0.33 -1.11 1.64
C -2.67 0.88 -0.71
C -0.99 -0.58 0.98
C -1.35 0.65 -1.07

Rotational constants (GHz): 0.740, 0.224, 0.207